Vibrations of O=C(O)/C=C\[N+](=O)[O-], C3H3NO4, calculated (isolated molecules, harmonic)

Harmonic vibrations (cm^-1): 33, 105, 144, 235, 321, 473, 501, 573, 616, 692, 719, 809, 821, 889, 963, 992, 1180, 1205, 1337, 1394, 1410, 1600, 1709, 1826, 3199, 3263, 3758
Zero-point energy: 44.0 kcal/mol
Entropy at 298.15 K (vibrations below 60 cm^-1 counted as 60): 359.0 J/(mol K)
Rotational constants (GHz): 4.574, 1.396, 1.293